Geometry, computed (gas phase, Å, at the energy minimum)

**N#Cc1ccc(C(CC=O)CC=O)cc1, C12H11NO2**

26
N#Cc1ccc(C(CC=O)CC=O)cc1
H 0.425 0.964 2.868
C -0.003 -0.218 -0.350
C -0.636 -0.825 2.635
C 2.603 1.921 1.515
H -1.379 -0.717 3.445
H 0.868 2.415 0.422
H -2.352 0.823 -2.583
H 2.038 1.474 -0.458
C -0.551 -1.976 -1.920
O -0.275 -1.920 2.280
H -0.418 -2.985 -2.281
C 0.168 -1.517 -0.826
C -1.460 -1.129 -2.555
N -2.816 -1.972 -4.599
H -1.074 1.628 -0.641
H 3.164 2.845 1.288
C 0.785 0.271 0.844
C 1.541 1.556 0.514
C -0.920 0.617 -0.993
C -1.645 0.173 -2.088
O 2.865 1.276 2.501
H 0.855 -2.179 -0.318
C -0.119 0.465 2.061
C -2.209 -1.596 -3.686
H 1.519 -0.493 1.102
H -0.976 1.102 1.824

Rotational constants (GHz): 1.238, 0.310, 0.276

**CS(=O)(=O)[C@@H](CO)c1cc(CCO)c2ncncc2c1B(O)O, C13H17BN2O6S**

40
CS(=O)(=O)[C@@H](CO)c1cc(CCO)c2ncncc2c1B(O)O
C 2.706 1.572 -0.684
O -2.062 1.586 2.720
H -3.928 -2.177 -0.113
H 2.723 2.434 -1.352
C -1.546 0.403 -2.877
C -0.813 0.435 -1.666
H 0.643 -2.569 0.552
O 1.295 -1.349 2.956
H -0.968 -3.205 1.020
C 0.791 0.561 0.585
O 4.988 1.008 -1.341
H -1.261 0.205 4.056
H -0.122 1.169 3.112
H 4.997 1.666 -2.039
H -2.553 -0.004 -2.893
O -2.994 -1.951 -0.150
N -1.075 0.846 -4.019
C 1.309 1.037 -0.594
H 0.571 1.715 -4.923
N 0.980 1.430 -2.941
H -3.681 1.110 -0.545
H 3.297 0.144 -2.184
H 3.718 -0.323 -0.531
C -1.008 -0.473 2.018
H 1.405 0.593 1.475
S -0.032 -1.828 2.685
H -2.909 1.269 3.040
H 0.516 -3.871 1.773
O -0.806 -2.407 3.747
H 3.048 1.889 0.301
O -3.899 0.180 -0.471
C -0.513 0.008 0.678
C 0.187 1.347 -3.981
C 0.490 0.970 -1.757
C 3.665 0.515 -1.224
C -1.070 0.638 3.074
C 0.043 -2.985 1.356
B -2.801 -0.618 -0.352
C -1.330 -0.060 -0.433
H -2.003 -0.911 1.925

Rotational constants (GHz): 0.293, 0.199, 0.143

**O=C(N[C@@H]1CCCCCN1)[C@H]1CO[C@@H]2CCCCN[C@@H]2C1, C16H29N3O2**

50
O=C(N[C@@H]1CCCCCN1)[C@H]1CO[C@@H]2CCCCN[C@@H]2C1
C -1.354 -5.647 -0.284
N 0.064 1.714 -0.720
O 0.404 -2.254 1.692
C 2.169 5.547 -1.104
H 2.926 5.575 0.900
H 0.474 -0.741 -0.544
C 0.963 5.174 -1.969
N 0.039 3.885 0.389
H -0.273 -5.175 -2.058
H -0.634 -0.565 2.285
H -0.305 -4.586 2.902
H 0.704 -5.154 -0.605
H -2.376 -1.035 0.475
H -1.227 -6.695 -0.557
H 0.203 3.381 -2.920
H 1.272 6.158 0.752
H 1.655 3.151 -1.972
C -0.766 -3.045 1.501
C -0.336 -0.526 0.159
C 1.971 5.397 0.400
H -2.270 -3.367 0.021
H 0.628 -4.643 1.430
C -0.270 -4.866 -1.011
C -1.563 -1.376 -0.170
H -1.540 -2.700 2.203
C 0.137 -0.872 1.570
H 0.799 1.283 -1.251
H 1.428 3.995 1.924
O -1.589 1.416 0.786
H 3.015 4.928 -1.420
C -0.377 -4.477 1.820
H -0.546 3.469 1.100
H 2.065 3.231 0.481
H -2.326 -5.354 -0.685
H 0.074 5.709 -1.632
H -1.078 -6.483 1.694
C -0.687 0.946 0.103
C 0.691 3.671 -1.989
H 2.453 6.580 -1.315
C -1.343 -5.519 1.260
H 0.456 -2.964 -0.907
H 1.065 -0.356 1.813
C -0.171 3.160 -0.837
H -1.868 -1.233 -1.206
H 1.165 5.499 -2.991
H -1.227 3.282 -1.080
H -2.352 -5.299 1.616
C 1.417 4.045 0.835
C -1.306 -2.861 0.080
N -0.452 -3.404 -0.969

Rotational constants (GHz): 0.936, 0.111, 0.107

**N[C@@H](C(=O)NCC(F)(F)F)C1CCC1, C8H13F3N2O**

27
N[C@@H](C(=O)NCC(F)(F)F)C1CCC1
N -1.509 -0.969 -1.264
F -1.885 3.320 0.981
H -1.588 -1.026 -2.271
C -0.644 3.527 0.513
C 1.520 -2.728 0.886
C 0.017 -1.192 0.611
H -0.490 -3.331 0.034
H 0.595 -1.373 -1.453
H -1.868 -1.837 -0.890
H -0.706 -0.612 1.187
H 1.492 -0.976 2.206
F -0.431 4.846 0.514
H -1.641 1.162 -0.817
O 1.471 0.989 -1.154
C 0.307 0.664 -1.004
C -0.485 2.964 -0.881
C -0.022 -2.729 0.815
C 1.470 -1.205 1.142
H 1.972 -2.960 -0.077
H -1.179 3.495 -1.529
F 0.202 2.974 1.380
H 0.536 3.149 -1.207
H 2.186 -0.574 0.623
H 1.983 -3.350 1.647
N -0.716 1.552 -0.906
C -0.115 -0.791 -0.857
H -0.472 -2.990 1.771

Rotational constants (GHz): 1.282, 0.349, 0.334

**O=C(C(=O)C1CCC1)c1ccc(C(F)(F)F)cc1, C13H11F3O2**

29
O=C(C(=O)C1CCC1)c1ccc(C(F)(F)F)cc1
H -1.698 -0.196 -0.208
C 0.736 4.192 1.392
F -1.416 -5.150 1.343
H 1.005 -4.309 -0.723
C 0.242 -1.002 -0.676
O -0.956 1.691 -1.326
C 0.935 0.298 -0.889
C 0.130 4.092 -0.025
C -1.101 -1.089 -0.305
C 0.424 -3.407 -0.604
F -0.953 -5.799 -0.655
O 2.125 0.363 -1.124
H -2.719 -2.406 0.196
C -1.534 -4.824 0.048
C 0.871 2.757 -0.198
H 0.175 2.111 1.786
C -1.679 -2.333 -0.083
C 0.153 1.619 -0.843
F -2.838 -4.842 -0.241
H -0.945 3.926 0.002
H 1.942 2.298 1.752
H 0.099 4.567 2.189
C 1.004 2.671 1.352
H 1.670 4.751 1.387
H 2.038 -2.078 -1.106
C -0.917 -3.484 -0.235
H 1.856 2.866 -0.650
C 1.000 -2.167 -0.822
H 0.352 4.884 -0.735

Rotational constants (GHz): 1.147, 0.161, 0.156

**COc1ccc(/C=C\c2ccc(C)cc2)cc1, C16H16O**

33
COc1ccc(/C=C\c2ccc(C)cc2)cc1
C 1.934 2.090 -2.027
C -0.251 -1.894 1.970
C -1.459 1.662 1.503
H 2.802 2.663 -2.311
H -1.212 0.109 -0.978
H -3.475 0.158 2.396
C -2.562 -1.774 2.569
C -1.405 -2.536 2.422
H -2.085 2.238 2.176
C -0.813 2.349 0.546
H 0.187 -0.684 -2.854
C -2.568 -0.418 2.263
C -1.421 0.218 1.783
C 0.009 1.829 -0.558
C 1.133 2.535 -0.976
C 3.444 1.094 -4.149
C -0.328 0.662 -1.260
H -0.465 -4.302 3.208
H -0.916 3.428 0.570
H 1.402 3.451 -0.465
H -3.466 -2.243 2.936
C -1.398 -4.006 2.730
H 0.657 -0.069 1.318
H -1.501 -4.594 1.817
O 2.292 0.390 -3.732
C 1.591 0.919 -2.694
C -0.254 -0.543 1.655
C 0.449 0.212 -2.309
H -2.221 -4.272 3.391
H 3.862 0.523 -4.971
H 0.667 -2.460 1.872
H 3.189 2.097 -4.496
H 4.178 1.163 -3.344

Rotational constants (GHz): 0.923, 0.229, 0.195